Calculated positions (Å) and forces (eV/Å, ±0.009), one bond to hydrogen stretched or pressed. Atoms in the order of the SMILES, hydrogens last

molecule	bond	relaxed length (Å)	length (Å)	force on H, away from its neighbour (eV/Å)	energy above the relaxed shape (eV)
C#CBCc1ccc(F)cc1	C6–H16	1.083	0.953	6.654	0.380
CC#C/C=C/CC(C)C	C9–H21	1.091	1.004	3.679	0.146
COC(=O)c1cc([S@](C)=O)n[nH]1	C9–H18	1.088	1.002	3.710	0.147
CC/N=C(\CCC(C)=O)OC	C2–H16	1.093	0.962	6.216	0.358
CC(C)c1nccc([SiH3])n1	C1–H12	1.089	1.199	-2.632	0.159
COC(CC(C)C)(OC)OC(F)(F)F	C6–H21	1.086	1.303	-4.039	0.533
NC(=O)[C@H]1O[C@@H]1CF	C4–H11	1.082	0.952	6.654	0.380

# C#CBCc1ccc(F)cc1

19
positions, forces
C 2.050 -1.663 -2.715 0.005 -0.013 0.001
C 1.450 -0.667 -2.367 0.006 -0.008 -0.001
B 0.729 0.599 -1.938 -0.011 0.011 -0.004
C 1.105 1.326 -0.603 -0.003 -0.010 -0.009
C 0.120 0.639 0.323 -0.002 -0.141 0.088
C -1.159 1.163 0.521 1.614 -5.517 2.863
C -2.082 0.521 1.336 0.086 -0.102 0.033
C -1.712 -0.665 1.942 -0.039 0.007 0.010
F -2.596 -1.293 2.735 -0.003 -0.011 0.009
C -0.463 -1.229 1.759 0.024 0.026 -0.026
C 0.447 -0.573 0.938 0.014 0.021 -0.018
H 2.568 -2.538 -3.023 -0.007 0.015 0.000
H -0.195 0.985 -2.582 0.007 -0.003 0.004
H 0.908 2.395 -0.622 0.007 0.016 -0.005
H 2.124 1.143 -0.272 -0.003 0.005 0.005
H -1.399 1.981 0.096 -1.683 5.715 -2.963
H -3.069 0.924 1.504 -0.014 0.014 -0.002
H -0.216 -2.159 2.247 -0.001 -0.015 0.012
H 1.425 -1.003 0.774 0.006 -0.011 0.006

# CC#C/C=C/CC(C)C

23
positions, forces
C -2.923 -0.660 4.182 0.018 0.033 0.018
C -1.912 -0.710 3.132 -0.034 0.001 0.031
C -1.083 -0.753 2.253 0.042 -0.005 -0.048
C -0.081 -0.811 1.240 0.019 0.003 0.011
C -0.335 -0.692 -0.070 -0.008 0.000 -0.001
C 0.707 -0.745 -1.138 -0.012 -0.002 -0.016
C 0.783 0.538 -1.974 0.017 -0.054 0.073
C 1.738 0.345 -3.144 -0.022 -0.005 -0.025
C 1.208 1.727 -1.123 -0.108 -2.885 1.894
H -3.765 -1.304 3.937 -0.016 -0.009 -0.001
H -2.507 -0.990 5.132 -0.007 -0.001 -0.008
H -3.298 0.355 4.310 0.006 -0.021 -0.006
H 0.942 -0.961 1.570 -0.019 0.001 -0.001
H -1.361 -0.535 -0.387 -0.003 -0.003 -0.003
H 1.685 -0.940 -0.690 0.008 0.000 -0.001
H 0.490 -1.581 -1.809 -0.004 -0.009 0.004
H -0.217 0.736 -2.374 -0.009 0.002 0.000
H 2.746 0.138 -2.782 0.018 -0.004 0.011
H 1.430 -0.490 -3.774 0.003 0.012 0.003
H 1.784 1.240 -3.766 0.005 0.004 -0.003
H 1.232 2.568 -1.671 0.085 3.073 -2.021
H 0.530 1.884 -0.285 0.008 -0.065 0.034
H 2.208 1.562 -0.719 0.014 -0.065 0.052

# COC(=O)c1cc([S@](C)=O)n[nH]1

20
positions, forces
C -0.678 0.358 4.015 0.009 -0.015 0.017
O -0.341 -0.015 2.672 0.001 0.005 -0.016
C -0.067 1.013 1.870 0.007 -0.051 -0.017
O -0.086 2.174 2.201 -0.001 0.054 0.014
C 0.268 0.577 0.510 -0.004 0.011 -0.012
C 0.363 -0.652 -0.112 0.001 -0.007 0.010
C 0.718 -0.324 -1.428 -0.013 -0.016 0.007
S 1.052 -1.502 -2.720 0.090 0.015 -0.023
C -0.266 -0.949 -3.809 3.059 0.449 -1.709
O 0.649 -2.813 -2.163 -0.025 -0.015 0.003
N 0.846 0.990 -1.615 0.001 0.018 -0.036
N 0.562 1.513 -0.423 0.003 -0.011 0.045
H -1.537 1.022 4.014 -0.009 0.011 0.004
H 0.164 0.856 4.487 -0.009 0.002 -0.006
H -0.909 -0.572 4.521 0.005 -0.002 0.003
H 0.203 -1.630 0.301 -0.005 0.005 -0.002
H -0.090 0.097 -4.056 0.052 -0.021 -0.026
H -1.139 -1.070 -3.333 -3.225 -0.446 1.779
H -0.222 -1.570 -4.700 0.064 0.013 -0.032
H 0.584 2.507 -0.274 -0.003 0.004 -0.005

# CC/N=C(\CCC(C)=O)OC

26
positions, forces
C -0.483 2.389 1.931 -0.027 0.075 -0.065
C 0.932 2.102 1.453 -2.567 3.988 -3.503
N 0.915 1.669 0.065 -0.030 0.012 -0.163
C 0.871 0.432 -0.192 0.002 0.073 0.049
C 0.890 -0.735 0.766 0.040 -0.010 0.000
C 0.218 -1.976 0.204 -0.003 -0.010 -0.021
C -1.243 -1.739 -0.113 -0.027 0.002 -0.002
C -1.879 -2.688 -1.092 0.007 0.007 0.029
O -1.859 -0.829 0.399 0.009 -0.015 -0.007
O 0.818 0.003 -1.476 0.011 -0.037 -0.027
C 0.794 1.031 -2.462 -0.010 0.037 0.014
H -1.094 1.488 1.882 -0.001 -0.009 0.003
H -0.945 3.141 1.294 -0.023 0.000 0.014
H -0.476 2.757 2.957 -0.008 0.006 0.012
H 1.525 3.016 1.497 -0.066 0.069 -0.054
H 1.357 1.465 2.035 2.708 -4.186 3.714
H 0.389 -0.437 1.684 -0.003 0.015 0.014
H 1.929 -0.961 1.015 -0.020 0.001 -0.005
H 0.724 -2.337 -0.691 -0.002 0.010 0.017
H 0.258 -2.787 0.937 0.001 -0.008 0.009
H -2.958 -2.564 -1.090 0.001 0.002 0.000
H -1.612 -3.719 -0.862 -0.002 0.006 0.002
H -1.488 -2.465 -2.086 0.005 -0.004 -0.017
H 0.745 0.516 -3.416 0.000 -0.006 -0.011
H 1.691 1.643 -2.398 -0.010 -0.007 -0.002
H -0.074 1.672 -2.321 0.017 -0.015 -0.003

# CC(C)c1nccc([SiH3])n1

22
positions, forces
C -1.187 -2.254 -1.055 -0.605 -2.206 0.450
C -0.333 -1.723 0.094 -0.041 -0.137 0.024
C 0.916 -2.580 0.282 0.018 -0.013 0.022
C 0.049 -0.290 -0.156 -0.009 0.055 -0.017
N 0.780 -0.040 -1.253 -0.007 -0.009 0.002
C 1.116 1.227 -1.469 -0.001 0.016 0.029
C 0.740 2.255 -0.612 -0.005 -0.038 0.009
C -0.016 1.908 0.502 0.014 -0.003 -0.019
Si -0.634 3.128 1.788 -0.014 0.006 0.002
N -0.362 0.623 0.727 -0.002 -0.028 -0.010
H -0.620 -2.228 -1.985 -0.022 -0.097 0.014
H -1.512 -3.387 -0.838 0.709 2.487 -0.491
H -2.089 -1.659 -1.186 -0.050 -0.082 0.022
H -0.918 -1.727 1.013 0.007 0.006 -0.006
H 1.521 -2.221 1.114 0.000 0.005 0.002
H 0.636 -3.614 0.486 -0.008 0.014 -0.004
H 1.526 -2.558 -0.620 0.001 0.003 -0.009
H 1.708 1.425 -2.354 0.000 0.002 -0.014
H 1.026 3.278 -0.806 0.004 0.018 -0.005
H -0.156 4.478 1.429 0.002 0.001 -0.003
H -2.107 3.110 1.806 0.005 0.000 0.003
H -0.114 2.748 3.112 0.002 0.000 -0.001

# COC(CC(C)C)(OC)OC(F)(F)F

29
positions, forces
C -1.595 2.009 -1.325 0.018 0.008 -0.025
O -0.435 1.233 -1.025 -0.050 -0.033 -0.053
C -0.675 0.037 -0.390 0.012 0.042 -0.012
C 0.669 -0.629 -0.118 -0.006 -0.013 0.033
C 1.460 -0.103 1.081 -0.211 0.099 -0.023
C 1.846 1.365 0.955 -2.740 2.015 -0.095
C 2.707 -0.965 1.250 0.051 0.082 -0.018
O -1.562 -0.770 -1.096 -0.013 -0.020 -0.003
C -1.076 -1.221 -2.352 -0.015 0.016 0.003
O -1.361 0.370 0.829 -0.005 0.001 0.009
C -2.057 -0.557 1.507 -0.013 -0.007 -0.022
F -1.438 -1.738 1.579 0.006 -0.014 0.000
F -2.214 -0.105 2.746 0.002 0.010 0.009
F -3.270 -0.774 1.007 0.005 0.004 0.006
H -2.329 1.418 -1.870 -0.004 0.001 0.000
H -1.244 2.828 -1.945 -0.006 -0.017 0.018
H -2.045 2.397 -0.415 -0.001 0.002 0.007
H 1.269 -0.514 -1.022 0.009 0.005 -0.019
H 0.479 -1.693 0.024 0.008 0.000 -0.004
H 0.842 -0.223 1.973 0.005 -0.006 0.001
H 0.800 2.140 0.904 3.269 -2.365 0.181
H 2.429 1.530 0.046 -0.173 0.117 -0.011
H 2.458 1.664 1.806 -0.153 0.100 -0.001
H 3.356 -0.875 0.377 -0.001 -0.009 0.007
H 2.451 -2.017 1.374 -0.017 -0.003 0.001
H 3.278 -0.650 2.123 0.005 -0.006 0.005
H -1.927 -1.665 -2.858 0.001 -0.003 0.003
H -0.298 -1.974 -2.230 0.015 -0.009 0.003
H -0.691 -0.390 -2.943 0.003 -0.001 -0.001

# NC(=O)[C@H]1O[C@@H]1CF

14
positions, forces
N 0.919 1.998 -0.872 -0.002 0.019 -0.048
C 0.391 0.895 -1.453 -0.025 0.077 0.060
O -0.063 0.852 -2.579 0.014 -0.019 0.021
C 0.355 -0.316 -0.567 -0.561 5.705 3.021
O 1.068 -0.227 0.674 0.013 -0.016 0.086
C -0.358 -0.272 0.711 0.009 0.131 0.013
C -0.915 -1.523 1.316 0.031 -0.046 -0.003
F -2.255 -1.622 0.996 -0.023 0.002 -0.006
H 1.041 2.815 -1.441 -0.004 -0.011 0.017
H 1.437 1.897 -0.018 0.007 -0.001 0.013
H 0.427 -1.145 -1.030 0.531 -5.821 -3.180
H -0.837 0.658 0.999 0.016 -0.032 -0.004
H -0.393 -2.396 0.927 -0.009 0.005 0.003
H -0.827 -1.500 2.401 0.002 0.008 0.004